# Electron affinities of radicals, calculated (isolated molecules, 298.15 K, ±0.6 kcal/mol)

radical: anion; electron affinity (kcal/mol)
- NC(=O)[CH]OCCc1ccccc1: NC(=O)[CH-]OCCc1ccccc1; 29.7
- [NH]C(=O)COCCc1ccccc1: [NH-]C(=O)COCCc1ccccc1; 67.7